## Calculated reaction enthalpies from bond strengths (isolated molecules, 298.15 K, bond dissociation enthalpies in kJ/mol, ±2 kJ/mol)

C=CCCBr + hydrogen fluoride, F → C=CCCF + hydrogen bromide, Br; broken C-Br in C=CCCBr 298, F-H in hydrogen fluoride, F 570; formed C-F in C=CCCF 473, Br-H in hydrogen bromide, Br 365; ΔH 868 - 838 = 30 kJ/mol

CC(=O)NC1CC(C)CCC1=O + hydrogen chloride, Cl → CC(=O)NC1CC(C)CC(Cl)C1=O + hydrogen, [H][H]; broken C-H in CC(=O)NC1CC(C)CCC1=O 399, Cl-H in hydrogen chloride, Cl 431; formed C-Cl in CC(=O)NC1CC(C)CC(Cl)C1=O 327, H-H in hydrogen, [H][H] 435; ΔH 830 - 762 = 68 kJ/mol

C1=CC(c2cccs2)C=C1 + hydrogen, [H][H] → cyclopentadiene, C1=CCC=C1 + thiophene, c1ccsc1; broken C-C in C1=CC(c2cccs2)C=C1 371, H-H in hydrogen, [H][H] 435; formed C-H in cyclopentadiene, C1=CCC=C1 346, C-H in thiophene, c1ccsc1 493; ΔH 806 - 839 = -33 kJ/mol